## Electron affinities of radicals, computed (gas phase, 298.15 K, from a machine-learned potential, ±0.03 eV)

| radical | anion | electron affinity (eV) |
| --- | --- | --- |
| C#CCC(=O)Nc1cccc(S([CH2])(=O)=O)c1 | C#CCC(=O)Nc1cccc(S([CH2-])(=O)=O)c1 | 2.503 |
| C#C[CH]C(=O)Nc1cccc(S(C)(=O)=O)c1 | C#C[CH-]C(=O)Nc1cccc(S(C)(=O)=O)c1 | 2.568 |
| C#CCC(=O)[N]c1cccc(S(C)(=O)=O)c1 | C#CCC(=O)[N-]c1cccc(S(C)(=O)=O)c1 | 3.361 |
| [C]#CCC(=O)Nc1cccc(S(C)(=O)=O)c1 | [C-]#CCC(=O)Nc1cccc(S(C)(=O)=O)c1 | 3.925 |